Bond dissociation enthalpy by substituent (computed, gas phase, 298.15 K, from a machine-learned potential, ±0.02 eV):

substituent	molecule	product	bond dissociation enthalpy (eV)
fluoro	CC(F)O[N+](=O)[O-]	CC([O])F + O=[N+][O-]	1.609
phenoxy	CC(Oc1ccccc1)O[N+](=O)[O-]	CC([O])Oc1ccccc1 + O=[N+][O-]	1.639
nitro	CC(O[N+](=O)[O-])[N+](=O)[O-]	CC([O])[N+](=O)[O-] + O=[N+][O-]	1.672
4-(trifluoromethyl)phenyl	CC(O[N+](=O)[O-])c1ccc(C(F)(F)F)cc1	CC([O])c1ccc(C(F)(F)F)cc1 + O=[N+][O-]	1.827
isopropyl	CC(C)C(C)O[N+](=O)[O-]	CC(C)C(C)[O] + O=[N+][O-]	1.843